**Computed enthalpies of homolysis (isolated molecules, 298.15 K, machine-learned potential, ±2 kJ/mol)**

**NC(=O)CS(=O)(=O)NCCO**

bond	radicals formed	enthalpy of homolysis (kJ/mol)
C-N	amino radical ([NH2]) + O=[C]CS(=O)(=O)NCCO	443.6
C-C	N[C]=O + [CH2]S(=O)(=O)NCCO	389.0
C-S	[CH2]C(N)=O + O=[S](=O)NCCO	310.7
N-S	NC(=O)C[S](=O)=O + [NH]CCO	332.9
C-N	[NH]S(=O)(=O)CC(N)=O + [CH2]CO	403.7
C-C	[CH2]NS(=O)(=O)CC(N)=O + [CH2]O	365.8
C-O	[CH2]CNS(=O)(=O)CC(N)=O + hydroxyl radical ([OH])	412.6
N-H	[NH]C(=O)CS(=O)(=O)NCCO + hydrogen atom ([H])	481.7
C-H	NC(=O)[CH]S(=O)(=O)NCCO + hydrogen atom ([H])	419.9
N-H	NC(=O)CS(=O)(=O)[N]CCO + hydrogen atom ([H])	439.9
C-H	NC(=O)CS(=O)(=O)N[CH]CO + hydrogen atom ([H])	398.1
C-H	NC(=O)CS(=O)(=O)NC[CH]O + hydrogen atom ([H])	401.8
O-H	NC(=O)CS(=O)(=O)NCC[O] + hydrogen atom ([H])	456.9

**NC(=O)CS(=O)(=O)NCCl**

bond	radicals formed	enthalpy of homolysis (kJ/mol)
C-N	amino radical ([NH2]) + O=[C]CS(=O)(=O)NCCl	424.5
C-C	N[C]=O + [CH2]S(=O)(=O)NCCl	373.7
C-S	[CH2]C(N)=O + O=[S](=O)NCCl	301.5
N-S	NC(=O)C[S](=O)=O + [NH]CCl	320.2
C-N	[NH]S(=O)(=O)CC(N)=O + [CH2]Cl	380.0
C-Cl	[CH2]NS(=O)(=O)CC(N)=O + chlorine atom ([Cl])	339.3
N-H	[NH]C(=O)CS(=O)(=O)NCCl + hydrogen atom ([H])	479.4
C-H	NC(=O)[CH]S(=O)(=O)NCCl + hydrogen atom ([H])	414.4
N-H	NC(=O)CS(=O)(=O)[N]CCl + hydrogen atom ([H])	445.7
C-H	NC(=O)CS(=O)(=O)N[CH]Cl + hydrogen atom ([H])	410.0

**NC(=O)CS(=O)(=O)NCc1ccccc1**

bond	radicals formed	enthalpy of homolysis (kJ/mol)
C-N	amino radical ([NH2]) + O=[C]CS(=O)(=O)NCc1ccccc1	423.7
C-C	N[C]=O + [CH2]S(=O)(=O)NCc1ccccc1	377.3
C-S	[CH2]C(N)=O + O=[S](=O)NCc1ccccc1	300.0
N-S	NC(=O)C[S](=O)=O + [NH]Cc1ccccc1	326.5
C-N	[NH]S(=O)(=O)CC(N)=O + benzyl radical ([CH2]c1ccccc1)	335.4
C-C	[CH2]NS(=O)(=O)CC(N)=O + phenyl radical ([c]1ccccc1)	416.2
N-H	[NH]C(=O)CS(=O)(=O)NCc1ccccc1 + hydrogen atom ([H])	477.6
C-H	NC(=O)[CH]S(=O)(=O)NCc1ccccc1 + hydrogen atom ([H])	412.8
N-H	NC(=O)CS(=O)(=O)[N]Cc1ccccc1 + hydrogen atom ([H])	429.9
C-H	NC(=O)CS(=O)(=O)N[CH]c1ccccc1 + hydrogen atom ([H])	357.1
C-H	NC(=O)CS(=O)(=O)NCc1[c]cccc1 + hydrogen atom ([H])	473.5
C-H	NC(=O)CS(=O)(=O)NCc1c[c]ccc1 + hydrogen atom ([H])	472.1
C-H	NC(=O)CS(=O)(=O)NCc1cc[c]cc1 + hydrogen atom ([H])	472.4

**NCCNS(=O)(=O)CC(=O)O**

bond	radicals formed	enthalpy of homolysis (kJ/mol)
C-N	amino radical ([NH2]) + [CH2]CNS(=O)(=O)CC(=O)O	369.3
C-C	[CH2]N + [CH2]NS(=O)(=O)CC(=O)O	335.1
C-N	[CH2]CN + [NH]S(=O)(=O)CC(=O)O	395.8
N-S	[NH]CCN + O=C(O)C[S](=O)=O	328.8
C-S	NCCN[S](=O)=O + [CH2]C(=O)O	281.5
C-C	[CH2]S(=O)(=O)NCCN + O=[C]O	385.8
C-O	NCCNS(=O)(=O)C[C]=O + hydroxyl radical ([OH])	460.7
N-H	[NH]CCNS(=O)(=O)CC(=O)O + hydrogen atom ([H])	426.4
C-H	N[CH]CNS(=O)(=O)CC(=O)O + hydrogen atom ([H])	386.5
C-H	NC[CH]NS(=O)(=O)CC(=O)O + hydrogen atom ([H])	392.3
N-H	NCC[N]S(=O)(=O)CC(=O)O + hydrogen atom ([H])	438.3
C-H	NCCNS(=O)(=O)[CH]C(=O)O + hydrogen atom ([H])	417.0
O-H	NCCNS(=O)(=O)CC([O])=O + hydrogen atom ([H])	465.7